Conformers of O=C(O)C(=O)CC(=O)c1ccccc1 (computed, gas phase, atoms numbered as in the SMILES, hydrogens last, ±0.1 kcal/mol):

conformer  shape                                                                                                                         ΔE (kcal/mol)
1          O1-C2-O3-H15 178°; O1-C2-C4-O5 -172°; C2-C4-C6-C7 72°; C4-C6-C7-O8 9°; C6-C7-C9-C10 -2°; hydrogen bond O3-H···O5 2.05 Å       0.00
2          O1-C2-O3-H15 179°; O1-C2-C4-O5 -178°; C2-C4-C6-C7 -130°; C4-C6-C7-O8 -114°; C6-C7-C9-C10 12°; hydrogen bond O3-H···O5 2.01 Å  1.28
3          O1-C2-O3-H15 179°; O1-C2-C4-O5 -177°; C2-C4-C6-C7 -171°; C4-C6-C7-O8 -104°; C6-C7-C9-C10 4°; hydrogen bond O3-H···O5 2.03 Å   1.65
4          O1-C2-O3-H15 -180°; O1-C2-C4-O5 179°; C2-C4-C6-C7 -47°; C4-C6-C7-O8 136°; C6-C7-C9-C10 -21°; hydrogen bond O3-H···O5 2.04 Å   2.04
5          O1-C2-O3-H15 -1°; O1-C2-C4-O5 -156°; C2-C4-C6-C7 66°; C4-C6-C7-O8 4°; C6-C7-C9-C10 178°                                       2.17